Computed conformers (gas phase, atoms numbered as in the SMILES, hydrogens last, from a machine-learned potential, ±0.4 kJ/mol):

C1CC[C@]23CCC[C@H]2SC[C@H]3C1:

conformer,shape,ΔE (kJ/mol)
1,C5 on C4 axial; C8 on C4 equatorial; C10 on C11 equatorial,0.0
2,differs in other angles,21.1

C1CC[C@]23CCC[C@@H]2SC[C@@H]3C1:

conformer,shape,ΔE (kJ/mol)
1,C5 on C4 axial; C8 on C4 equatorial; C10 on C11 axial,0.0
2,differs in other angles,25.4

C1CC[C@]23CCC[C@H]2SCC[C@@H]3C1:

conformer,shape,ΔE (kJ/mol)
1,C5 on C4 axial; C8 on C4 equatorial; C11 on C12 axial; C3 on C4 axial; C5 on C4 equatorial; C7 on C8 axial; C13 on C12 equatorial,0.0
2,differs in other angles,14.5
3,differs in other angles,22.3
4,differs in other angles,27.4

C1CC[C@]23CCC[C@@H]2SCC[C@H]3C1:

conformer,shape,ΔE (kJ/mol)
1,differs in other angles,0.0
2,differs in other angles,11.8